Calculated reaction enthalpies from bond strengths (isolated molecules, 298.15 K, bond dissociation enthalpies in kJ/mol, from a machine-learned potential, ±2 kJ/mol):

CN(C)COCOCc1ccco1 + hydrogen chloride, Cl → CN(C)COCOCCl + furan, c1ccoc1
Broken: C-C in CN(C)COCOCc1ccco1 453.8, Cl-H in hydrogen chloride, Cl 431.1
Formed: C-Cl in CN(C)COCOCCl 349.0, C-H in furan, c1ccoc1 501.7
ΔH = 884.9 - 850.7 = 34.2 kJ/mol

COC(=O)COc1cccc(NC(C)=O)c1 + chloromethane, CCl → N-methylacetamide, CNC(C)=O + COC(=O)COc1cccc(Cl)c1
Broken: N-C in COC(=O)COc1cccc(NC(C)=O)c1 464.0, C-Cl in chloromethane, CCl 349.7
Formed: N-C in N-methylacetamide, CNC(C)=O 394.4, C-Cl in COC(=O)COc1cccc(Cl)c1 404.8
ΔH = 813.7 - 799.2 = 14.5 kJ/mol

CC(O)=CCC#N + hydrogen sulfide, S → N#CCS + C=C(C)O
Broken: C-C in CC(O)=CCC#N 397.7, S-H in hydrogen sulfide, S 380.5
Formed: C-S in N#CCS 269.4, C-H in C=C(C)O 475.0
ΔH = 778.2 - 744.4 = 33.8 kJ/mol

CSc1cscc1Br + ammonia, N → CSc1cscc1N + hydrogen bromide, Br
Broken: C-Br in CSc1cscc1Br 352.0, N-H in ammonia, N 448.6
Formed: C-N in CSc1cscc1N 450.4, Br-H in hydrogen bromide, Br 364.7
ΔH = 800.6 - 815.1 = -14.5 kJ/mol